Calculated enthalpies of isomers of C8H9NO2S (gas phase, 298.15 K, ±0.2 kcal/mol)

isomer: ΔH relative to the lowest isomer listed (kcal/mol)
C/C=N/OC(=O)Cc1cccs1: 0.0
C/C=N\OC(=O)Cc1cccs1: 0.6